# Electron affinities of radicals, calculated (gas phase, 298.15 K, machine-learned potential, ±0.6 kcal/mol)

radical	anion	electron affinity (kcal/mol)
[CH2]C(=O)Oc1cc(-c2ccccc2)cc(OC)n1	[CH2-]C(=O)Oc1cc(-c2ccccc2)cc(OC)n1	54.7
[CH2]S(=O)(=O)c1cc(C(F)(F)F)cc(OC)n1	[CH2-]S(=O)(=O)c1cc(C(F)(F)F)cc(OC)n1	62.2
COC(=O)c1cc(SC)cc(C([O])=O)n1	COC(=O)c1cc(SC)cc(C(=O)[O-])n1	87.1